## Calculated geometry (isolated molecules, Å, at the energy minimum)

### C[S@](=O)[C@H]1C[C@@H]1/C=C\c1ccco1, C10H12O2S

25
C10H12O2S
C 1.80 -3.70 1.41
S 1.65 -2.33 0.25
O 2.61 -1.30 0.71
C 0.03 -1.80 0.80
C -0.06 -0.97 2.03
C -0.25 -0.32 0.68
C -1.59 0.09 0.27
C -1.93 1.10 -0.56
C -1.08 2.02 -1.27
C -1.41 3.07 -2.08
C -0.18 3.64 -2.53
C 0.81 2.90 -1.95
O 0.28 1.91 -1.19
H 2.78 -4.15 1.25
H 1.72 -3.30 2.42
H 1.01 -4.43 1.21
H -0.76 -2.49 0.55
H -0.94 -1.11 2.66
H 0.86 -0.74 2.54
H 0.59 0.28 0.35
H -2.41 -0.48 0.69
H -2.98 1.27 -0.74
H -2.40 3.39 -2.33
H -0.04 4.49 -3.18
H 1.88 2.95 -1.98

Rotational constants (GHz): 1.612, 0.340, 0.298

### C[S@](=O)[C@@H]1C[C@H]1/C=C/c1ccco1, C10H12O2S

25
C10H12O2S
C 1.05 -1.95 2.98
S 1.30 -3.20 1.72
O 2.69 -3.02 1.21
C 0.22 -2.46 0.51
C 0.59 -2.65 -0.93
C 0.76 -1.29 -0.29
C -0.14 -0.19 -0.63
C 0.23 1.10 -0.62
C -0.64 2.21 -0.95
C -0.41 3.55 -1.01
C -1.65 4.15 -1.40
C -2.53 3.13 -1.54
O -1.94 1.94 -1.27
H 1.34 -0.98 2.57
H 1.68 -2.21 3.83
H 0.00 -1.95 3.28
H -0.82 -2.46 0.79
H -0.22 -2.78 -1.63
H 1.50 -3.19 -1.13
H 1.79 -1.03 -0.06
H -1.16 -0.44 -0.89
H 1.25 1.37 -0.36
H 0.52 4.04 -0.80
H -1.86 5.20 -1.55
H -3.57 3.09 -1.82

Rotational constants (GHz): 2.076, 0.250, 0.243

### C[S@](=O)[C@@H]1C[C@H]1/C=C\c1ccco1, C10H12O2S

25
C10H12O2S
C 2.70 0.00 0.53
S 2.24 -0.96 1.97
O 1.85 -2.30 1.48
C 0.71 -0.09 2.29
C -0.45 -0.89 2.78
C -0.46 -0.37 1.37
C -1.34 0.76 1.01
C -1.67 1.17 -0.22
C -1.27 0.65 -1.50
C -1.62 1.03 -2.76
C -0.90 0.18 -3.66
C -0.17 -0.65 -2.88
O -0.37 -0.38 -1.56
H 1.91 -0.12 -0.22
H 2.81 1.05 0.81
H 3.64 -0.40 0.16
H 0.85 0.92 2.66
H -1.10 -0.43 3.51
H -0.29 -1.96 2.89
H -0.26 -1.11 0.61
H -1.74 1.32 1.85
H -2.34 2.02 -0.30
H -2.31 1.81 -3.01
H -0.94 0.18 -4.73
H 0.52 -1.45 -3.09

Rotational constants (GHz): 1.269, 0.431, 0.360

### N#Cc1ccc2ccc([N+](=O)[O-])nc2c1, C10H5N3O2

20
C10H5N3O2
N -0.66 -5.00 -0.60
C -0.53 -3.89 -0.30
C -0.38 -2.52 0.09
C -0.50 -2.17 1.46
C -0.36 -0.87 1.86
C -0.10 0.14 0.91
C 0.06 1.50 1.26
C 0.32 2.43 0.28
C 0.42 1.94 -1.04
N 0.70 2.93 -2.12
O 0.79 2.52 -3.26
O 0.82 4.10 -1.77
N 0.28 0.72 -1.43
C 0.03 -0.21 -0.46
C -0.12 -1.55 -0.86
H -0.71 -2.95 2.18
H -0.46 -0.60 2.90
H -0.02 1.80 2.29
H 0.45 3.48 0.48
H -0.02 -1.80 -1.90

Rotational constants (GHz): 1.560, 0.335, 0.276